Geometry and vibrations, computed (isolated molecules, Å, at the energy minimum):

**O[C@H]1C[C@@H](CN/C(=N/[C@]23CCCN[C@H]2NCC3)C2CCC2)CO1, C17H30N4O2**

Vibrational wavenumbers, cm⁻¹: 26, 37, 43, 61, 78, 88, 107, 121, 123, 132, 160, 177, 186, 209, 211, 232, 287, 308, 315, 352, 356, 385, 402, 427, 435, 464, 480, 508, 527, 569, 573, 583, 604, 678, 701, 723, 728, 752, 778, 787, 797, 802, 821, 838, 844, 864, 869, 895, 902, 908, 922, 929, 938, 941, 943, 969, 970, 990, 997, 1001, 1018, 1026, 1035, 1044, 1044, 1068, 1085, 1096, 1109, 1126, 1127, 1133, 1156, 1165, 1173, 1178, 1189, 1207, 1213, 1221, 1223, 1232, 1246, 1251, 1257, 1265, 1271, 1276, 1284, 1293, 1296, 1299, 1308, 1318, 1329, 1331, 1344, 1345, 1360, 1369, 1378, 1380, 1381, 1386, 1392, 1403, 1405, 1470, 1474, 1477, 1480, 1488, 1489, 1490, 1494, 1498, 1511, 1514, 1515, 1517, 1532, 1536, 1698, 2928, 2983, 3003, 3017, 3021, 3040, 3061, 3063, 3067, 3070, 3071, 3075, 3080, 3085, 3085, 3088, 3093, 3095, 3099, 3107, 3112, 3124, 3124, 3127, 3131, 3143, 3522, 3541, 3554, 3666
Zero-point energy: 1252 kJ/mol
Entropy at 298.15 K (vibrations below 60 cm^-1 counted as 60): 629.8 J/(mol K)
Rotational constants (GHz): 0.440, 0.156, 0.136

53
O[C@H]1C[C@@H](CN/C(=N/[C@]23CCCN[C@H]2NCC3)C2CCC2)CO1
O -3.127 -1.621 -2.188
C -4.208 -0.977 -1.598
C -4.316 -1.185 -0.080
C -3.843 0.137 0.531
C -2.343 0.213 0.796
N -1.568 0.070 -0.427
C -0.179 0.168 -0.343
N 0.347 0.149 0.820
C 1.791 0.171 1.059
C 2.509 -1.028 0.431
C 3.888 -1.291 1.030
C 3.813 -1.319 2.545
N 3.289 -0.039 2.994
C 1.908 0.157 2.602
N 1.510 1.484 3.030
C 2.111 2.393 2.033
C 2.378 1.565 0.751
C 0.500 0.211 -1.690
C -0.153 0.899 -2.919
C 0.494 -0.191 -3.801
C 0.580 -1.083 -2.545
C -4.315 1.109 -0.544
O -4.093 0.441 -1.784
H -2.356 -1.397 -1.646
H -5.087 -1.325 -2.137
H -5.355 -1.366 0.192
H -3.727 -2.046 0.231
H -4.348 0.335 1.477
H -2.043 -0.578 1.483
H -2.103 1.160 1.291
H -1.959 0.582 -1.205
H 2.594 -0.909 -0.648
H 1.876 -1.905 0.601
H 4.274 -2.238 0.650
H 4.588 -0.507 0.735
H 3.181 -2.165 2.862
H 4.802 -1.464 2.978
H 3.353 0.067 3.997
H 1.224 -0.595 3.020
H 0.503 1.524 2.927
H 3.043 2.791 2.426
H 1.437 3.229 1.853
H 3.448 1.489 0.561
H 1.906 2.013 -0.120
H 1.504 0.609 -1.572
H -1.237 0.789 -2.941
H 0.106 1.940 -3.101
H -0.079 -0.560 -4.646
H 1.485 0.109 -4.137
H 1.453 -1.718 -2.413
H -0.321 -1.684 -2.433
H -5.378 1.339 -0.424
H -3.758 2.046 -0.565

**O[C@H]1C[C@@H](CN/C(=N/[C@]23CCCN[C@@H]2NCC3)C2CCC2)CO1, C17H30N4O2**

Vibrational wavenumbers, cm⁻¹: 20, 23, 33, 48, 60, 78, 90, 105, 119, 130, 169, 180, 184, 198, 217, 223, 248, 278, 296, 318, 350, 364, 369, 394, 407, 410, 459, 496, 523, 530, 547, 584, 598, 612, 637, 648, 660, 688, 729, 778, 786, 796, 798, 832, 855, 865, 873, 882, 890, 902, 908, 922, 941, 952, 962, 973, 975, 995, 1002, 1006, 1018, 1034, 1044, 1047, 1062, 1066, 1083, 1103, 1116, 1126, 1135, 1142, 1159, 1161, 1171, 1179, 1194, 1206, 1210, 1218, 1243, 1249, 1252, 1254, 1257, 1260, 1270, 1274, 1278, 1290, 1296, 1306, 1316, 1321, 1324, 1334, 1346, 1351, 1359, 1368, 1372, 1378, 1383, 1390, 1399, 1410, 1416, 1442, 1443, 1479, 1484, 1490, 1491, 1492, 1494, 1495, 1506, 1517, 1519, 1521, 1525, 1555, 1684, 2949, 3008, 3019, 3025, 3032, 3037, 3041, 3045, 3059, 3063, 3065, 3067, 3072, 3076, 3081, 3081, 3092, 3102, 3110, 3115, 3122, 3123, 3128, 3130, 3144, 3144, 3515, 3567, 3643, 3823
Zero-point energy: 1248 kJ/mol
Entropy at 298.15 K (vibrations below 60 cm^-1 counted as 60): 643.7 J/(mol K)
Rotational constants (GHz): 0.350, 0.199, 0.168

53
O[C@H]1C[C@@H](CN/C(=N/[C@]23CCCN[C@@H]2NCC3)C2CCC2)CO1
O -2.031 2.050 2.397
C -2.581 2.738 1.290
C -1.925 2.192 0.028
C -2.956 1.196 -0.535
C -2.416 -0.203 -0.827
N -1.634 -0.776 0.245
C -0.257 -0.831 0.205
N 0.347 -0.437 -0.853
C 1.790 -0.593 -1.008
C 2.600 0.319 -0.065
C 2.889 1.683 -0.725
C 1.777 2.113 -1.676
N 1.625 1.161 -2.796
C 2.129 -0.149 -2.442
N 1.570 -1.194 -3.280
C 1.610 -2.451 -2.505
C 2.179 -2.074 -1.128
C 0.358 -1.381 1.469
C 0.147 -0.628 2.811
C 0.113 -2.002 3.516
C -0.231 -2.641 2.153
C -4.059 1.207 0.527
O -3.956 2.475 1.168
H -2.494 2.359 3.179
H -2.483 3.814 1.428
H -1.731 2.998 -0.676
H -0.980 1.712 0.272
H -3.371 1.589 -1.464
H -1.767 -0.183 -1.699
H -3.256 -0.867 -1.049
H -2.054 -0.821 1.156
H 2.043 0.479 0.858
H 3.541 -0.163 0.207
H 3.012 2.446 0.045
H 3.830 1.644 -1.276
H 0.846 2.186 -1.105
H 2.000 3.103 -2.076
H 0.637 1.025 -2.978
H 3.225 -0.117 -2.510
H 2.076 -1.271 -4.149
H 0.598 -2.845 -2.401
H 2.217 -3.212 -2.997
H 1.785 -2.710 -0.338
H 3.268 -2.159 -1.127
H 1.422 -1.528 1.321
H -0.817 -0.123 2.846
H 0.918 0.083 3.102
H 1.105 -2.298 3.850
H -0.592 -2.137 4.333
H -1.308 -2.708 2.004
H 0.218 -3.599 1.899
H -5.062 1.123 0.117
H -3.912 0.408 1.261

**O[C@H]1C[C@H](N[C@H]2CCC[C@H]3SCC[C@H]4CCO[C@]432)[C@H](Cl)CCN1, C17H29ClN2O2S**

Vibrational wavenumbers, cm⁻¹: 15, 34, 48, 76, 92, 101, 119, 126, 156, 177, 196, 205, 219, 232, 260, 270, 276, 295, 309, 330, 337, 362, 375, 378, 390, 413, 443, 467, 496, 512, 524, 534, 546, 581, 610, 642, 664, 691, 697, 710, 726, 758, 767, 797, 811, 818, 866, 879, 886, 904, 916, 924, 936, 947, 949, 972, 977, 987, 1003, 1032, 1038, 1058, 1063, 1070, 1076, 1091, 1098, 1102, 1112, 1120, 1139, 1144, 1158, 1169, 1176, 1189, 1196, 1198, 1203, 1217, 1224, 1229, 1239, 1260, 1264, 1276, 1289, 1290, 1296, 1311, 1318, 1329, 1335, 1345, 1347, 1354, 1359, 1366, 1372, 1377, 1379, 1383, 1385, 1392, 1395, 1400, 1402, 1428, 1449, 1479, 1485, 1486, 1491, 1493, 1494, 1496, 1501, 1502, 1506, 1513, 1535, 2996, 3013, 3015, 3021, 3027, 3032, 3041, 3044, 3044, 3047, 3049, 3052, 3057, 3058, 3072, 3076, 3077, 3078, 3092, 3096, 3097, 3098, 3099, 3104, 3104, 3120, 3533, 3546, 3820
Zero-point energy: 1206 kJ/mol
Entropy at 298.15 K (vibrations below 60 cm^-1 counted as 60): 626.1 J/(mol K)
Rotational constants (GHz): 0.383, 0.146, 0.124

52
O[C@H]1C[C@H](N[C@H]2CCC[C@H]3SCC[C@H]4CCO[C@]432)[C@H](Cl)CCN1
O 2.126 -0.891 2.672
C 3.245 -1.053 1.817
C 2.683 -1.173 0.402
C 1.838 0.032 -0.016
N 0.664 -0.389 -0.754
C -0.437 0.565 -0.832
C -0.515 1.317 -2.160
C -1.681 2.299 -2.179
C -2.995 1.590 -1.880
C -2.907 0.853 -0.548
S -4.538 0.123 -0.232
C -4.193 -0.894 1.239
C -2.785 -0.677 1.769
C -1.682 -0.993 0.762
C -1.687 -2.449 0.275
C -2.330 -2.368 -1.100
O -1.942 -1.102 -1.619
C -1.764 -0.171 -0.551
C 2.682 1.121 -0.691
Cl 3.074 0.651 -2.387
C 3.992 1.444 0.024
C 3.940 1.332 1.554
N 4.201 0.000 2.092
H 2.486 -0.683 3.538
H 3.764 -1.987 2.055
H 2.039 -2.051 0.384
H 3.502 -1.350 -0.299
H 1.459 0.484 0.904
H 0.912 -0.721 -1.677
H -0.305 1.294 -0.022
H 0.426 1.834 -2.349
H -0.642 0.580 -2.957
H -1.511 3.081 -1.432
H -1.737 2.796 -3.149
H -3.212 0.861 -2.663
H -3.821 2.302 -1.850
H -2.700 1.586 0.238
H -4.339 -1.941 0.972
H -4.929 -0.638 1.998
H -2.643 -1.315 2.645
H -2.685 0.353 2.119
H -0.724 -0.786 1.241
H -0.661 -2.798 0.181
H -2.225 -3.115 0.950
H -3.421 -2.426 -1.045
H -1.971 -3.127 -1.792
H 2.074 2.019 -0.793
H 4.767 0.765 -0.337
H 4.303 2.448 -0.265
H 2.983 1.680 1.945
H 4.700 1.990 1.974
H 5.128 -0.304 1.829